Relaxed molecules: calculated positions (Å); atoms in the order of the SMILES, hydrogens last

**C/N=C(\Cc1ccc(F)cc1)C(C)C**

{"atoms": ["C", "N", "C", "C", "C", "C", "C", "C", "F", "C", "C", "C", "C", "C", "H", "H", "H", "H", "H", "H", "H", "H", "H", "H", "H", "H", "H", "H", "H", "H"],
 "positions": [[2.612, -0.219, 1.474], [1.779, 0.865, 0.989], [0.997, 0.697, 0.001], [0.805, -0.578, -0.793], [-0.433, -1.335, -0.359], [-1.205, -2.016, -1.299], [-2.331, -2.739, -0.92], [-2.676, -2.766, 0.418], [-3.764, -3.457, 0.795], [-1.941, -2.099, 1.38], [-0.818, -1.382, 0.981], [0.15, 1.864, -0.466], [0.869, 2.587, -1.607], [-0.188, 2.829, 0.659], [2.275, -1.221, 1.199], [3.631, -0.081, 1.108], [2.652, -0.159, 2.56], [1.681, -1.222, -0.719], [0.698, -0.314, -1.846], [-0.926, -1.983, -2.343], [-2.935, -3.268, -1.642], [-2.249, -2.139, 2.414], [-0.244, -0.845, 1.723], [-0.779, 1.441, -0.862], [1.121, 1.912, -2.426], [0.241, 3.382, -2.009], [1.792, 3.033, -1.236], [-0.711, 2.319, 1.467], [0.721, 3.262, 1.073], [-0.822, 3.633, 0.285]]}

**C=CO[C@@H](/C=C/C1CCC1)[C@@H]1CO1**

{"atoms": ["C", "C", "O", "C", "C", "C", "C", "C", "C", "C", "C", "C", "O", "H", "H", "H", "H", "H", "H", "H", "H", "H", "H", "H", "H", "H", "H", "H", "H"],
 "positions": [[2.387, 2.226, 0.419], [2.674, 1.352, -0.545], [2.425, 0.017, -0.568], [1.944, -0.582, 0.628], [0.463, -0.443, 0.818], [-0.363, 0.127, -0.058], [-1.829, 0.26, 0.132], [-2.772, -0.233, -0.997], [-3.683, 0.98, -0.71], [-2.472, 1.662, -0.038], [2.397, -2.023, 0.543], [1.534, -3.079, 0.026], [1.761, -2.931, 1.436], [2.678, 3.254, 0.276], [1.862, 1.963, 1.323], [3.165, 1.651, -1.46], [2.461, -0.123, 1.479], [0.08, -0.861, 1.742], [0.045, 0.537, -0.977], [-2.132, -0.175, 1.086], [-3.191, -1.232, -0.903], [-2.284, -0.138, -1.967], [-4.146, 1.481, -1.556], [-4.452, 0.731, 0.021], [-1.904, 2.251, -0.758], [-2.637, 2.254, 0.859], [3.47, -2.145, 0.46], [1.984, -3.958, -0.414], [0.533, -2.827, -0.298]]}

**O=C(O)C/C=C(/c1ccc([N+](=O)[O-])cc1)C1CC1**

{"atoms": ["O", "C", "O", "C", "C", "C", "C", "C", "C", "C", "N", "O", "O", "C", "C", "C", "C", "C", "H", "H", "H", "H", "H", "H", "H", "H", "H", "H", "H", "H", "H"],
 "positions": [[1.368, -3.589, 1.196], [1.384, -2.97, 2.227], [1.502, -3.563, 3.432], [1.279, -1.474, 2.363], [1.157, -0.798, 1.039], [0.151, 0.01, 0.672], [0.168, 0.65, -0.664], [-0.351, 1.938, -0.833], [-0.314, 2.568, -2.068], [0.233, 1.888, -3.144], [0.269, 2.544, -4.453], [0.748, 1.918, -5.389], [-0.178, 3.679, -4.533], [0.737, 0.602, -3.022], [0.697, -0.011, -1.778], [-0.988, 0.337, 1.583], [-2.398, 0.25, 1.065], [-1.906, -0.763, 2.056], [1.562, -4.512, 3.265], [0.439, -1.252, 3.018], [2.177, -1.138, 2.888], [1.966, -0.979, 0.343], [-0.783, 2.454, 0.013], [-0.7, 3.566, -2.207], [1.135, 0.1, -3.889], [1.059, -1.025, -1.675], [-0.801, 1.128, 2.299], [-3.108, 0.988, 1.4], [-2.522, -0.076, 0.042], [-1.703, -1.759, 1.687], [-2.28, -0.714, 3.067]]}

**O[C@@H](/C=C/F)c1ccccc1**

{"atoms": ["O", "C", "C", "C", "F", "C", "C", "C", "C", "C", "C", "H", "H", "H", "H", "H", "H", "H", "H", "H"],
 "positions": [[1.992, -1.249, -0.085], [1.232, -0.335, 0.697], [1.886, 1.008, 0.607], [2.965, 1.236, -0.125], [3.514, 2.461, -0.184], [-0.21, -0.283, 0.238], [-0.512, 0.086, -1.074], [-1.83, 0.112, -1.507], [-2.86, -0.224, -0.63], [-2.566, -0.588, 0.676], [-1.241, -0.621, 1.107], [1.484, -2.059, -0.157], [1.238, -0.652, 1.746], [1.437, 1.818, 1.167], [3.492, 0.505, -0.716], [0.293, 0.352, -1.747], [-2.057, 0.397, -2.524], [-3.887, -0.2, -0.968], [-3.361, -0.852, 1.359], [-1.01, -0.911, 2.123]]}

**CC/C=C/C=C\C=C/C(=O)OC**

{"atoms": ["C", "C", "C", "C", "C", "C", "C", "C", "C", "O", "O", "C", "H", "H", "H", "H", "H", "H", "H", "H", "H", "H", "H", "H", "H", "H"],
 "positions": [[2.19, -1.123, -4.596], [0.94, -1.586, -3.85], [0.315, -0.48, -3.065], [0.179, -0.474, -1.729], [-0.419, 0.632, -1.01], [-0.601, 0.737, 0.326], [-0.21, -0.281, 1.275], [-0.359, -0.247, 2.615], [-0.961, 0.859, 3.379], [-1.401, 1.898, 2.946], [-0.964, 0.559, 4.694], [-1.532, 1.573, 5.527], [1.955, -0.303, -5.274], [2.617, -1.934, -5.183], [2.946, -0.771, -3.895], [1.186, -2.412, -3.182], [0.216, -1.967, -4.575], [-0.03, 0.384, -3.627], [0.528, -1.335, -1.173], [-0.751, 1.461, -1.626], [-1.063, 1.626, 0.724], [0.253, -1.175, 0.876], [-0.022, -1.084, 3.209], [-0.981, 2.504, 5.42], [-2.571, 1.744, 5.257], [-1.456, 1.195, 6.539]]}

**O=CC[C@@H](CO)c1cccs1**

{"atoms": ["O", "C", "C", "C", "C", "O", "C", "C", "C", "C", "S", "H", "H", "H", "H", "H", "H", "H", "H", "H", "H"],
 "positions": [[1.291, 1.707, -1.941], [2.002, 1.473, -0.995], [1.908, 0.23, -0.151], [0.648, -0.592, -0.408], [0.803, -1.99, 0.187], [-0.306, -2.82, -0.076], [-0.58, 0.091, 0.122], [-1.605, 0.654, -0.585], [-2.611, 1.226, 0.243], [-2.334, 1.085, 1.571], [-0.855, 0.256, 1.821], [2.8, 2.18, -0.709], [1.989, 0.52, 0.9], [2.806, -0.36, -0.37], [0.511, -0.693, -1.486], [1.664, -2.483, -0.263], [0.989, -1.913, 1.266], [-1.091, -2.374, 0.255], [-1.617, 0.673, -1.664], [-3.496, 1.717, -0.13], [-2.917, 1.414, 2.414]]}

**COC(=O)/C=N/C(=O)C[SiH3]**

{"atoms": ["C", "O", "C", "O", "C", "N", "C", "O", "C", "Si", "H", "H", "H", "H", "H", "H", "H", "H", "H"],
 "positions": [[1.973, 0.642, -3.18], [1.117, 0.453, -2.045], [0.511, 1.56, -1.631], [0.64, 2.652, -2.126], [-0.382, 1.343, -0.449], [-0.513, 0.205, 0.093], [-1.422, 0.111, 1.183], [-2.59, 0.391, 1.06], [-0.809, -0.471, 2.414], [-0.758, -2.358, 2.341], [1.4, 1.012, -4.024], [2.388, -0.335, -3.393], [2.759, 1.354, -2.942], [-0.899, 2.24, -0.11], [-1.405, -0.17, 3.272], [0.217, -0.118, 2.531], [-2.118, -2.873, 2.112], [0.138, -2.794, 1.259], [-0.249, -2.847, 3.636]]}